A relaxed molecule, calculated positions (pm). Atoms in the order of the SMILES, hydrogens last

atom x y z
C1 76.8 -303.6 140.4
P2 -85.3 -217.0 139.4
C3 -75.5 -138.4 305.2
C4 -46.3 -74.4 32.2
C5 29.1 -91.0 -84.5
C6 52.3 15.8 -170.2
C7 0.7 143.0 -143.1
B8 27.3 262.6 -239.0
O9 -26.3 384.3 -206.6
O10 103.1 240.2 -350.6
C11 -75.6 158.9 -26.9
C12 -99.1 52.4 59.0
H13 73.7 -379.9 218.3
H14 93.7 -354.3 45.6
H15 159.5 -235.4 160.1
H16 -162.9 -76.1 323.2
H17 14.5 -78.1 316.7
H18 -75.8 -217.6 380.0
H19 70.4 -188.0 -109.0
H20 111.6 0.8 -259.4
H21 -7.4 455.0 -268.3
H22 117.1 316.4 -406.8
H23 -116.9 256.2 -3.8
H24 -158.8 68.6 147.7

Bonds of each atom but hydrogen, with their lengths:
C1: P2 183.8, H13 109.1, H14 108.8, H15 109.0
P2: C1 183.8, C3 183.7, C4 182.6
C3: P2 183.7, H16 108.8, H17 108.9, H18 108.9
C4: P2 182.6, C5 139.9, C12 139.9
C5: C4 139.9, C6 138.9, H19 108.2
C6: C5 138.9, C7 139.9, H20 108.2
C7: C6 139.9, B8 155.6, C11 139.9
B8: C7 155.6, O9 136.9, O10 136.8
O9: B8 136.9, H21 95.7
O10: B8 136.8, H22 95.7
C11: C7 139.9, C12 138.8, H23 108.2
C12: C4 139.9, C11 138.8, H24 108.1

Aromatic bonds: C4:C5, C4:C12, C5:C6, C6:C7, C7:C11, C11:C12

SMILES: CP(C)c1ccc(B(O)O)cc1